Conformers (computed, isolated molecules, atoms numbered as in the SMILES, hydrogens last, machine-learned potential, ±0.4 kJ/mol)

C/N=C(\CCF)N(C)C

conformer: shape | ΔE (kJ/mol)
- 1: N2-C3-C4-C5 -104°; C3-C4-C5-F6 -180°; N2-C3-N7-C8 -7° | 0.00
- 2: N2-C3-C4-C5 110°; C3-C4-C5-F6 -64°; N2-C3-N7-C8 145° | 2.78

CO[C@@H]1C[C@@H](OC(F)(F)F)C[C@@H]2NCOC[C@H]21

- 1: C1-O2-C3-C4 -77°; C4-C5-O6-C7 -100°; C5-O6-C7-F8 -63° | 0.00
- 2: C1-O2-C3-C4 -79°; C4-C5-O6-C7 -144°; C5-O6-C7-F8 65° | 0.69
- 3: C1-O2-C3-C4 -171°; C4-C5-O6-C7 -102°; C5-O6-C7-F8 58° | 4.23
- 4: C1-O2-C3-C4 58°; C4-C5-O6-C7 -104°; C5-O6-C7-F8 57° | 10.48
- 5: C1-O2-C3-C4 -80°; C4-C5-O6-C7 41°; C5-O6-C7-F8 165° | 12.24